**Reaction thermochemistry, computed (gas phase, 298.15 K, machine-learned potential, ±4 kJ/mol)**

reaction,type,reaction enthalpy (kJ/mol),ΔG (kJ/mol)
Clc1ccc(CSCOc2ccccc2)cc1 + ClCl → Clc1ccc(CSCOc2ccccc2)c(Cl)c1 + Cl,chlorination of the aromatic ring,-119.6,-115.3